Calculated geometry (gas phase, Å, at the energy minimum)

**O=Cc1ccc(B(O)O)[nH]1, C5H6BNO3**

Rotational constants (GHz): 2.895, 0.795, 0.624

16
O=Cc1ccc(B(O)O)[nH]1 C5H6BNO3
O 1.963 1.586 2.473
C 2.161 0.510 1.942
C 1.282 -0.050 0.935
C 1.349 -1.248 0.236
C 0.236 -1.281 -0.622
C -0.492 -0.108 -0.434
B -1.795 0.425 -1.081
O -2.493 -0.242 -2.042
O -2.249 1.634 -0.650
N 0.171 0.614 0.517
H 3.036 -0.106 2.201
H 2.117 -1.995 0.346
H -0.016 -2.075 -1.306
H -2.105 -1.081 -2.287
H -3.055 1.902 -1.095
H -0.111 1.514 0.868

**OCc1nc(C2CC2)co1, C7H9NO2**

Rotational constants (GHz): 3.393, 0.758, 0.648

19
OCc1nc(C2CC2)co1 C7H9NO2
O -2.704 2.489 -0.716
C -2.397 2.122 0.605
C -1.368 1.045 0.618
N -0.859 0.479 -0.422
C 0.041 -0.460 0.093
C 0.857 -1.310 -0.785
C 2.093 -1.969 -0.246
C 2.219 -0.828 -1.214
C -0.002 -0.387 1.440
O -0.905 0.588 1.795
H -2.201 1.904 -1.294
H -2.020 2.987 1.156
H -3.293 1.767 1.120
H 0.295 -1.857 -1.529
H 2.322 -2.963 -0.597
H 2.357 -1.779 0.783
H 2.531 -1.047 -2.223
H 2.544 0.124 -0.824
H 0.489 -0.904 2.241

**CC(=O)CCN(C=O)CC(C)C, C9H17NO2**

Rotational constants (GHz): 1.321, 0.562, 0.437

29
CC(=O)CCN(C=O)CC(C)C C9H17NO2
C -1.174 2.600 -3.077
C -0.388 1.945 -1.974
O 0.579 1.248 -2.203
C -0.866 2.211 -0.565
C -0.228 1.305 0.473
N -0.657 -0.079 0.334
C -1.921 -0.391 0.693
O -2.747 0.414 1.090
C 0.309 -1.106 -0.013
C 1.307 -1.417 1.102
C 2.310 -2.447 0.598
C 0.604 -1.904 2.361
H -1.326 3.657 -2.862
H -2.162 2.139 -3.129
H -0.663 2.476 -4.026
H -0.638 3.257 -0.338
H -1.952 2.123 -0.520
H -0.498 1.659 1.468
H 0.855 1.328 0.370
H -2.144 -1.462 0.582
H -0.249 -2.014 -0.253
H 0.836 -0.790 -0.913
H 1.850 -0.497 1.338
H 1.805 -3.387 0.363
H 3.066 -2.657 1.354
H 2.816 -2.103 -0.303
H 1.327 -2.126 3.146
H -0.094 -1.162 2.747
H 0.044 -2.819 2.155

**O=C(/C=C(/O)Br)CS, C4H5BrO2S**

Rotational constants (GHz): 2.494, 0.526, 0.464

13
O=C(/C=C(/O)Br)CS C4H5BrO2S
O -1.301 -0.518 1.223
C -0.319 0.032 0.763
C 0.412 -0.409 -0.430
C 0.138 -1.484 -1.181
O 0.903 -1.789 -2.240
Br -1.283 -2.674 -0.892
C 0.221 1.287 1.417
S -0.189 2.741 0.412
H 1.259 0.181 -0.753
H 0.557 -2.580 -2.663
H 1.309 1.268 1.464
H -0.192 1.380 2.416
H -1.515 2.567 0.465

**O=C(/C=C(\O)Br)CS, C4H5BrO2S**

Rotational constants (GHz): 2.622, 0.454, 0.406

13
O=C(/C=C(\O)Br)CS C4H5BrO2S
O -0.085 1.005 -1.199
C -0.344 0.335 -0.188
C 0.667 -0.043 0.767
C 1.946 0.350 0.532
O 2.331 1.051 -0.501
Br 3.333 -0.092 1.711
C -1.757 -0.131 0.036
S -1.937 -1.840 -0.550
H 0.424 -0.633 1.633
H 1.487 1.207 -1.029
H -2.446 0.527 -0.486
H -2.000 -0.160 1.096
H -1.619 -1.575 -1.822

**O=C(CCCO)SCc1ccco1, C9H12O3S**

Rotational constants (GHz): 1.037, 0.485, 0.394

25
O=C(CCCO)SCc1ccco1 C9H12O3S
O 0.869 0.243 1.600
C 0.396 -0.856 1.397
C 1.235 -2.061 1.065
C 1.587 -2.087 -0.431
C 2.140 -0.761 -0.941
O 3.190 -0.262 -0.134
S -1.343 -1.166 1.387
C -1.926 0.551 1.538
C -1.886 1.274 0.251
C -0.982 2.113 -0.317
C -1.494 2.433 -1.615
C -2.664 1.761 -1.733
O -2.923 1.047 -0.605
H 2.148 -1.987 1.654
H 0.711 -2.975 1.340
H 0.702 -2.346 -1.015
H 2.326 -2.874 -0.581
H 1.334 -0.025 -1.018
H 2.551 -0.902 -1.939
H 2.775 0.141 0.637
H -1.288 1.041 2.269
H -2.942 0.487 1.921
H -0.064 2.444 0.136
H -1.053 3.076 -2.355
H -3.402 1.692 -2.510